Bonds broken and formed (calculated, isolated molecules, 298.15 K, bond dissociation enthalpies in kJ/mol, from a machine-learned potential, ±2 kJ/mol):

N#CC1CCC(Cl)C1 + chlorine (ClCl) -> N#CC1CC(Cl)CC1Cl + hydrogen chloride (Cl)
Broken: C-H in N#CC1CCC(Cl)C1 410.9, Cl-Cl in chlorine (ClCl) 242.0
Formed: C-Cl in N#CC1CC(Cl)CC1Cl 336.6, H-Cl in hydrogen chloride (Cl) 431.1
ΔH = 652.9 - 767.7 = -114.8 kJ/mol

C=C(O)CCC(C)=O + chlorine (ClCl) -> C=C(O)CCl + CC(=O)CCl
Broken: C-C in C=C(O)CCC(C)=O 310.5, Cl-Cl in chlorine (ClCl) 242.0
Formed: C-Cl in C=C(O)CCl 296.8, C-Cl in CC(=O)CCl 318.9
ΔH = 552.5 - 615.7 = -63.2 kJ/mol

CC(C)(CN)C[N+](=O)[O-] + chloromethane (CCl) -> ethane (CC) + CC(Cl)(CN)C[N+](=O)[O-]
Broken: C-C in CC(C)(CN)C[N+](=O)[O-] 369.9, C-Cl in chloromethane (CCl) 349.7
Formed: C-C in ethane (CC) 376.5, C-Cl in CC(Cl)(CN)C[N+](=O)[O-] 348.5
ΔH = 719.6 - 725.0 = -5.4 kJ/mol

CSC=CC(C)O + ammonia (N) -> methylamine (CN) + CSC=CCO
Broken: C-C in CSC=CC(C)O 295.1, N-H in ammonia (N) 448.6
Formed: C-N in methylamine (CN) 352.4, C-H in CSC=CCO 327.3
ΔH = 743.7 - 679.7 = 64.0 kJ/mol